A distorted molecule: calculated positions (Å) and forces (eV/Å, ±0.009); atoms in the order of the SMILES, hydrogens last

**CC(=O)/C=N/OC(C)=O**

Energy above the relaxed shape: 0.457 eV

atom x y z Fx Fy Fz
C1 0.713 -2.340 -1.758 0.413 0.258 -0.098
C2 -0.565 -2.303 -0.974 6.443 6.795 0.053
O3 -1.322 -3.123 -0.991 -7.100 -7.757 -0.201
C4 -0.844 -1.110 -0.125 0.321 0.647 0.163
N5 0.017 -0.170 -0.107 -0.088 -0.034 0.034
O6 -0.426 0.855 0.735 0.019 0.121 0.063
C7 0.473 1.904 0.810 -0.030 -0.070 -0.022
C8 -0.094 2.944 1.725 0.015 0.040 0.025
O9 1.513 1.939 0.232 0.011 0.017 0.002
H10 1.565 -2.253 -1.086 0.024 0.002 -0.025
H11 0.759 -3.271 -2.314 -0.021 0.005 0.013
H12 0.759 -1.488 -2.433 0.035 -0.005 -0.014
H13 -1.770 -1.087 0.439 -0.026 -0.002 0.017
H14 -1.059 3.279 1.351 -0.004 -0.001 0.000
H15 -0.249 2.518 2.714 -0.001 0.002 -0.010
H16 0.596 3.778 1.782 -0.011 -0.017 -0.002